**Bond dissociation enthalpy by substituent (computed, isolated molecules, 298.15 K, machine-learned potential, ±2 kJ/mol)**

substituent     molecule                  product                           bond dissociation enthalpy (kJ/mol)
ethyl           CCCNc1cccc(CC)c1          CCCNc1[c]c(CC)ccc1 + [H]          471
hydroxy         CCCNc1cccc(O)c1           CCCNc1[c]c(O)ccc1 + [H]           475
carboxy         CCCNc1cccc(C(=O)O)c1      CCCNc1[c]c(C(=O)O)ccc1 + [H]      477
ethynyl         C#Cc1cccc(NCCC)c1         C#Cc1[c]c(NCCC)ccc1 + [H]         476
carbamoyl       CCCNc1cccc(C(N)=O)c1      CCCNc1[c]c(C(N)=O)ccc1 + [H]      467
methylsulfonyl  CCCNc1cccc(S(C)(=O)=O)c1  CCCNc1[c]c(S(C)(=O)=O)ccc1 + [H]  477
mercapto        CCCNc1cccc(S)c1           CCCNc1[c]c(S)ccc1 + [H]           472
vinyl           C=Cc1cccc(NCCC)c1         C=Cc1[c]c(NCCC)ccc1 + [H]         472